## Calculated bonds broken and formed (gas phase, 298.15 K, bond dissociation enthalpies in kJ/mol, from a machine-learned potential, ±1.8 kJ/mol)

O=C(Br)CCl + O -> O=C(O)CCl + Br
Broken: C-Br in O=C(Br)CCl 283.0, O-H in O 496.4
Formed: C-O in O=C(O)CCl 449.1, Br-H in Br 364.7
ΔH = 779.4 - 813.8 = -34.4 kJ/mol

CSCOCN + OO -> CSCOCO + NO
Broken: C-N in CSCOCN 370.0, O-O in OO 209.5
Formed: C-O in CSCOCO 411.5, N-O in NO 265.9
ΔH = 579.5 - 677.4 = -97.9 kJ/mol